## Bond dissociation enthalpies, computed (isolated molecules, 298.15 K, some bonds left out, from a machine-learned potential, ±2 kJ/mol)

### CC(=O)NC1OC1c1ccccc1

bond,radicals formed,bond dissociation enthalpy (kJ/mol)
C-C,[CH3] (methyl radical) + O=[C]NC1OC1c1ccccc1,372.6
C-N,C[C]=O (acetyl radical) + [NH]C1OC1c1ccccc1,386.8
C-N,CC([NH])=O + [CH]1OC1c1ccccc1,434.0
C-C,CC(=O)NC1[CH]O1 + [c]1ccccc1 (phenyl radical),459.0
C-H,[CH2]C(=O)NC1OC1c1ccccc1 + [H] (hydrogen atom),411.7
N-H,CC(=O)[N]C1OC1c1ccccc1 + [H] (hydrogen atom),440.7
C-H,CC(=O)N[C]1OC1c1ccccc1 + [H] (hydrogen atom),429.9
C-H,CC(=O)NC1O[C]1c1ccccc1 + [H] (hydrogen atom),401.5
C-H,CC(=O)NC1OC1c1[c]cccc1 + [H] (hydrogen atom),475.9
C-H,CC(=O)NC1OC1c1c[c]ccc1 + [H] (hydrogen atom),471.9
C-H,CC(=O)NC1OC1c1cc[c]cc1 + [H] (hydrogen atom),473.3

### Nc1ncnc2c1CC(CO)C2

bond,radicals formed,bond dissociation enthalpy (kJ/mol)
C-N,[NH2] (amino radical) + OCC1Cc2[c]ncnc2C1,450.5
C-C,Nc1ncnc2c1C[CH]C2 + [CH2]O,353.2
C-O,[CH2]C1Cc2ncnc(N)c2C1 + [OH] (hydroxyl radical),397.5
N-H,[NH]c1ncnc2c1CC(CO)C2 + [H] (hydrogen atom),415.3
C-H,Nc1n[c]nc2c1CC(CO)C2 + [H] (hydrogen atom),453.5
C-H,Nc1ncnc2c1[CH]C(CO)C2 + [H] (hydrogen atom),367.3
C-H,Nc1ncnc2c1C[C](CO)C2 + [H] (hydrogen atom),404.6
C-H,Nc1ncnc2c1CC([CH]O)C2 + [H] (hydrogen atom),399.0
O-H,Nc1ncnc2c1CC(C[O])C2 + [H] (hydrogen atom),438.3
C-H,Nc1ncnc2c1CC(CO)[CH]2 + [H] (hydrogen atom),374.4

### COCCC(=O)Br

bond,radicals formed,bond dissociation enthalpy (kJ/mol)
C-O,[CH3] (methyl radical) + [O]CCC(=O)Br,354.5
C-O,C[O] (methoxy radical) + [CH2]CC(=O)Br,358.7
C-C,[CH2]OC + [CH2]C(=O)Br,344.8
C-Br,COCC[C]=O + [Br] (bromine atom),292.0
C-H,[CH2]OCCC(=O)Br + [H] (hydrogen atom),406.2
C-H,CO[CH]CC(=O)Br + [H] (hydrogen atom),395.9
C-H,COC[CH]C(=O)Br + [H] (hydrogen atom),397.3

### C#CCC(=O)NCF

bond,radicals formed,bond dissociation enthalpy (kJ/mol)
C-C,[C]#C + [CH2]C(=O)NCF,509.1
C-C,C#C[CH2] + O=[C]NCF,324.8
C-N,C#CC[C]=O + [NH]CF,411.3
C-N,C#CCC([NH])=O + [CH2]F,432.4
C-F,C#CCC(=O)N[CH2] + [F] (fluorine atom),455.0
C-H,[C]#CCC(=O)NCF + [H] (hydrogen atom),559.7
C-H,C#C[CH]C(=O)NCF + [H] (hydrogen atom),361.9
N-H,C#CCC(=O)[N]CF + [H] (hydrogen atom),467.5
C-H,C#CCC(=O)N[CH]F + [H] (hydrogen atom),413.3

### O=CC1CC(=O)N(C(=O)O)C1

bond,radicals formed,bond dissociation enthalpy (kJ/mol)
C-C,[CH]=O (formyl radical) + O=C(O)N1C[CH]CC1=O,331.3
C-N,O=CC1C[N]C(=O)C1 + O=[C]O,443.9
C-O,O=[C]N1CC(C=O)CC1=O + [OH] (hydroxyl radical),475.7
C-H,O=[C]C1CC(=O)N(C(=O)O)C1 + [H] (hydrogen atom),376.2
C-H,O=C[C]1CC(=O)N(C(=O)O)C1 + [H] (hydrogen atom),367.6
C-H,O=CC1[CH]C(=O)N(C(=O)O)C1 + [H] (hydrogen atom),397.2
O-H,[O]C(=O)N1CC(C=O)CC1=O + [H] (hydrogen atom),481.9
C-H,O=CC1[CH]N(C(=O)O)C(=O)C1 + [H] (hydrogen atom),394.6

### CC(S)=Cc1nn[nH]n1

bond,radicals formed,bond dissociation enthalpy (kJ/mol)
C-C,[CH3] (methyl radical) + S[C]=Cc1nn[nH]n1,418.5
C-S,C[C]=Cc1nn[nH]n1 + [SH] (sulfanyl radical),365.1
C-C,[CH]=C(C)S + [c]1nn[nH]n1,543.7
C-H,[CH2]C(S)=Cc1nn[nH]n1 + [H] (hydrogen atom),369.7
S-H,CC([S])=Cc1nn[nH]n1 + [H] (hydrogen atom),348.1
C-H,CC(S)=[C]c1nn[nH]n1 + [H] (hydrogen atom),467.4
N-H,CC(S)=CC1=N[N]N=N1 + [H] (hydrogen atom),407.6